## Computed geometry (gas phase, Å, at the energy minimum)

26
C6H6BN7O5S
H 2.343 0.734 -2.229
H 3.397 1.977 -2.929
O -0.517 -4.029 1.681
C -0.088 2.601 0.358
H 3.683 1.424 -1.268
H -3.764 -1.519 -2.592
C 1.155 2.273 -0.044
S 1.853 2.976 -1.480
N -2.112 -0.094 -0.450
O 1.984 1.488 0.691
N -3.148 -1.282 -1.832
C 2.924 1.628 -2.015
N -0.960 1.752 2.632
H 2.045 -1.194 2.346
C -0.945 -1.966 0.730
O 0.523 -0.346 0.548
C -0.586 2.154 1.610
N -1.375 -3.222 1.383
B 1.628 0.250 1.160
O -2.575 -3.321 1.578
N -2.488 -2.186 -1.143
N 0.161 -1.518 1.167
H -0.725 3.191 -0.280
N -2.952 -0.032 -1.446
C -1.843 -1.412 -0.279
O 2.384 -0.328 2.100
SMILES: CS/C(=C/C#N)OB(O)O/N=C(\c1nn[nH]n1)[N+](=O)[O-]

26
C6H6BN7O5S
C -0.919 1.690 -2.331
S -0.843 0.444 -3.550
H -2.051 3.122 -1.293
N 1.788 -0.845 3.597
B 0.808 1.770 -0.682
N 0.294 -2.481 3.295
H 1.524 0.277 -3.107
C 0.680 -0.406 -3.095
N 1.927 -1.688 4.582
C -2.073 2.264 -1.949
O 1.925 2.357 -0.230
C 0.792 -1.345 2.828
C -3.335 1.803 -2.411
N 0.807 0.332 1.126
O -0.507 -2.178 0.030
N 1.032 -2.638 4.374
H 0.925 -3.421 4.998
H 0.823 -1.159 -3.867
C 0.304 -0.731 1.606
O 0.160 0.713 -0.036
O -1.928 -1.169 1.346
O 0.263 2.188 -1.857
H 2.218 1.975 0.602
H 0.578 -0.899 -2.132
N -0.815 -1.423 0.935
N -4.377 1.451 -2.777
SMILES: CS/C(=C\C#N)OB(O)O/N=C(/c1nn[nH]n1)[N+](=O)[O-]